Torsional profiles, calculated (isolated molecules, the rest relaxed at each angle, atoms numbered as in the SMILES, hydrogens last, ±0.4 kJ/mol):

COc1ccc([C@@H]2CN2)cc1:

C1-O2-C3-C4 angle (degrees): torsional energy (kJ/mol)
-150: 5
-120: 11
-90: 12
-60: 11
-30: 4
0: 0
30: 4
60: 11
90: 12
120: 11
150: 5
180: 0

S=C=NCCl:

C2-N3-C4-Cl5 angle (degrees): torsional energy (kJ/mol)
-150: 6
-120: 5
-90: 3
-60: 1
-30: 0
0: 0
30: 0
60: 1
90: 3
120: 5
150: 6
180: 7

C=NCCF:

C1-N2-C3-C4 angle (degrees): torsional energy (kJ/mol)
-150: 5
-120: 0
-90: 2
-60: 12
-30: 12
0: 10
30: 12
60: 12
90: 2
120: 0
150: 5
180: 11

O=C([C@@H]1CO1)C(F)(F)F:

O1-C2-C6-F7 angle (degrees): torsional energy (kJ/mol)
-150: 2
-120: 0
-90: 3
-60: 5
-30: 2
0: 0
30: 3
60: 5
90: 2
120: 0
150: 3
180: 5

N#CCC(=O)C=O:

C3-C4-C6-O7 angle (degrees): torsional energy (kJ/mol)
-150: 21
-120: 23
-90: 20
-60: 11
-30: 2
0: 0
30: 2
60: 11
90: 20
120: 23
150: 21
180: 19

C=NCO:

C1-N2-C3-O4 angle (degrees): torsional energy (kJ/mol)
-150: 6
-120: 4
-90: 10
-60: 14
-30: 6
0: 0
30: 6
60: 14
90: 10
120: 4
150: 6
180: 10